Computed geometry and vibrations (gas phase, Å, at the energy minimum)

**C#CN[C@H](C)[C@@]1(OC(F)(F)F)CCC(F)(F)S1, C9H10F5NOS**

27
C#CN[C@H](C)[C@@]1(OC(F)(F)F)CCC(F)(F)S1 C9H10F5NOS
C -3.2049 0.6313 -1.7645
C -2.7036 0.1666 -0.7696
N -2.1418 -0.3903 0.3194
C -0.8913 -1.1238 0.1873
C -0.8582 -2.2523 1.2060
C 0.3396 -0.1947 0.3132
O 1.5473 -1.0157 0.2664
C 2.0898 -1.3968 -0.8980
F 2.9024 -2.4101 -0.6555
F 1.1903 -1.7909 -1.8082
F 2.8133 -0.4282 -1.4743
C 0.3794 0.9728 -0.6722
C 1.3226 2.0112 -0.0916
C 0.8762 2.1949 1.3381
F -0.1711 3.0590 1.4058
F 1.8372 2.7226 2.1244
S 0.3744 0.5632 1.9696
H -3.6860 1.0118 -2.6294
H -2.2230 0.1482 1.1694
H -0.8825 -1.5360 -0.8201
H -1.7003 -2.9160 1.0289
H 0.0670 -2.8183 1.1405
H -0.9482 -1.8562 2.2185
H -0.6250 1.3843 -0.7470
H 0.6702 0.6431 -1.6660
H 1.2766 2.9675 -0.6084
H 2.3497 1.6528 -0.0827

Harmonic vibrations (cm^-1): 36, 49, 61, 76, 89, 122, 142, 178, 196, 207, 231, 253, 298, 309, 341, 378, 380, 392, 411, 434, 446, 464, 484, 498, 515, 544, 577, 594, 623, 654, 660, 679, 684, 728, 783, 859, 907, 950, 976, 1002, 1022, 1065, 1097, 1126, 1136, 1152, 1179, 1184, 1199, 1219, 1235, 1252, 1270, 1302, 1351, 1356, 1370, 1384, 1421, 1486, 1488, 1501, 1504, 1512, 2197, 3047, 3087, 3096, 3106, 3129, 3145, 3153, 3156, 3472, 3566
Zero-point energy: 118.9 kcal/mol
Entropy at 298.15 K (vibrations below 60 cm^-1 counted as 60): 545.9 J/(mol K)
Rotational constants (GHz): 0.482, 0.392, 0.289

**C#CN[C@](Cl)(Br)c1onc(C#N)c1B(O)O[P@](C)COC, C10H11BBrClN3O4P**

32
C#CN[C@](Cl)(Br)c1onc(C#N)c1B(O)O[P@](C)COC C10H11BBrClN3O4P
C 1.5455 -3.3248 1.6455
C 1.1989 -2.6204 0.7339
N 0.8090 -1.8412 -0.3044
C 1.8072 -1.3607 -1.1777
Cl 2.7763 -2.7007 -1.7804
Br 3.0972 -0.0946 -0.2709
C 1.2096 -0.5630 -2.3056
O 1.5972 -0.9132 -3.5402
N 1.0171 -0.0775 -4.4648
C 0.2951 0.7511 -3.7485
C -0.4480 1.7957 -4.3803
N -1.0740 2.6899 -4.7657
C 0.3593 0.5104 -2.3443
B -0.3226 1.3400 -1.2071
O -0.9502 2.5206 -1.4132
O -0.2601 0.8264 0.0483
P -1.0353 1.4307 1.4069
C 0.2966 2.4766 2.0851
C -0.6840 -0.0859 2.4040
O -1.3349 -1.2085 1.8477
C -2.7097 -1.2667 2.1780
H 1.8397 -3.9610 2.4414
H 0.1065 -1.1478 -0.0593
H -1.0052 2.8323 -2.3197
H 0.0418 2.7430 3.1122
H 1.2563 1.9598 2.0679
H 0.3658 3.3961 1.5069
H -0.9832 0.0781 3.4464
H 0.3870 -0.2988 2.3761
H -3.2467 -0.3840 1.8232
H -2.8393 -1.3493 3.2605
H -3.1130 -2.1526 1.6976

Harmonic vibrations (cm^-1): 17, 27, 33, 42, 54, 72, 77, 83, 100, 107, 113, 134, 150, 160, 180, 190, 196, 209, 219, 243, 253, 280, 285, 305, 334, 344, 367, 394, 445, 451, 453, 494, 542, 564, 571, 585, 633, 637, 666, 670, 680, 697, 704, 711, 726, 759, 772, 862, 886, 890, 935, 957, 999, 1040, 1055, 1093, 1123, 1133, 1185, 1190, 1219, 1282, 1298, 1313, 1326, 1342, 1409, 1446, 1457, 1466, 1477, 1480, 1485, 1496, 1500, 1518, 1606, 2211, 2293, 2993, 3008, 3030, 3070, 3076, 3120, 3135, 3149, 3464, 3474, 3836
Zero-point energy: 134.5 kcal/mol
Entropy at 298.15 K (vibrations below 60 cm^-1 counted as 60): 687.7 J/(mol K)
Rotational constants (GHz): 0.240, 0.215, 0.149

**C#CN[C@](Cl)(Br)c1onc(C#N)c1B(O)O[P@@](C)COC, C10H11BBrClN3O4P**

32
C#CN[C@](Cl)(Br)c1onc(C#N)c1B(O)O[P@@](C)COC C10H11BBrClN3O4P
C 1.5761 -3.3432 -1.5206
C 1.2518 -2.1850 -1.5564
N 0.8981 -0.8776 -1.6079
C -0.1701 -0.5131 -2.4641
Cl -1.7572 -1.2965 -2.0204
Br 0.2403 -1.0893 -4.2704
C -0.4011 0.9763 -2.4077
O -0.3066 1.6470 -3.5650
N -0.5826 2.9770 -3.3565
C -0.8377 3.0609 -2.0722
C -1.1943 4.3141 -1.4851
N -1.5113 5.2594 -0.8970
C -0.7406 1.8173 -1.3814
B -0.9869 1.5503 0.1412
O -1.5315 2.4593 0.9819
O -0.6122 0.3344 0.6134
P -0.5055 -0.1246 2.2187
C -2.0308 -1.1147 2.3624
C 0.6486 -1.5224 1.8467
O 1.8470 -1.0378 1.2761
C 2.7401 -0.5037 2.2357
H 1.8851 -4.3576 -1.5026
H 0.8667 -0.4312 -0.6947
H -1.7488 3.3180 0.6115
H -2.8900 -0.4524 2.4486
H -1.9719 -1.7110 3.2744
H -2.1599 -1.7728 1.5032
H 0.1963 -2.1830 1.1043
H 0.8435 -2.0985 2.7592
H 3.6094 -0.1462 1.6928
H 3.0469 -1.2775 2.9444
H 2.2892 0.3241 2.7875

Harmonic vibrations (cm^-1): 15, 29, 31, 46, 58, 72, 77, 91, 98, 109, 122, 136, 151, 156, 164, 184, 192, 208, 220, 235, 254, 279, 298, 303, 337, 356, 365, 396, 437, 448, 452, 496, 532, 566, 573, 580, 616, 634, 645, 671, 676, 694, 697, 711, 737, 763, 781, 860, 880, 885, 936, 957, 998, 1039, 1054, 1083, 1118, 1132, 1181, 1185, 1220, 1277, 1298, 1314, 1328, 1341, 1411, 1448, 1457, 1467, 1474, 1477, 1485, 1490, 1500, 1518, 1604, 2210, 2294, 2996, 3009, 3030, 3072, 3080, 3120, 3136, 3150, 3469, 3476, 3838
Zero-point energy: 134.4 kcal/mol
Entropy at 298.15 K (vibrations below 60 cm^-1 counted as 60): 688.4 J/(mol K)
Rotational constants (GHz): 0.244, 0.203, 0.134

**C#CN[C@](N)(C(C)=O)[C@](SC)(c1cnc(C#N)s1)c1nnns1, C12H11N7OS3**

34
C#CN[C@](N)(C(C)=O)[C@](SC)(c1cnc(C#N)s1)c1nnns1 C12H11N7OS3
C 3.1157 1.7974 -1.8530
C 2.0094 1.3163 -1.8773
N 0.7733 0.7844 -1.8274
C 0.5567 -0.4919 -1.1749
N 1.6857 -1.3712 -1.3480
C -0.6499 -1.1349 -1.9198
C -1.0419 -2.5473 -1.5967
O -1.2193 -0.5013 -2.7781
C 0.1743 -0.1792 0.3578
S 0.0601 -1.7604 1.2860
C 0.2824 -1.2119 2.9877
C -1.1480 0.5532 0.4066
C -1.4854 1.7844 -0.1034
N -2.7829 2.1726 0.0582
C -3.4451 1.2341 0.6830
C -4.8322 1.3269 1.0087
N -5.9534 1.3566 1.2963
S -2.5411 -0.1650 1.1120
C 1.2942 0.6432 0.9373
N 2.4911 0.1479 1.1489
N 3.3400 1.0812 1.6330
N 2.8396 2.2477 1.8087
S 1.2299 2.2848 1.3698
H 4.0848 2.2299 -1.8460
H 0.1985 0.8781 -2.6559
H 1.7612 -2.0254 -0.5781
H 2.5416 -0.8268 -1.3524
H -1.5216 -2.9728 -2.4734
H -1.7612 -2.5374 -0.7772
H -0.1899 -3.1522 -1.3018
H 0.0338 -2.0777 3.5974
H 1.3120 -0.9189 3.1695
H -0.4035 -0.4027 3.2297
H -0.8086 2.4384 -0.6273

Harmonic vibrations (cm^-1): 27, 42, 59, 71, 76, 87, 94, 105, 112, 118, 122, 135, 147, 175, 182, 191, 208, 215, 265, 272, 278, 288, 293, 310, 338, 361, 375, 413, 436, 447, 472, 500, 513, 547, 563, 578, 582, 602, 620, 626, 637, 670, 682, 694, 702, 735, 735, 772, 798, 839, 890, 896, 914, 944, 958, 963, 984, 1012, 1030, 1061, 1068, 1148, 1153, 1176, 1204, 1220, 1225, 1253, 1268, 1314, 1338, 1356, 1399, 1431, 1441, 1459, 1467, 1471, 1490, 1491, 1526, 1664, 1771, 2198, 2284, 3049, 3056, 3138, 3144, 3160, 3171, 3248, 3466, 3483, 3518, 3562
Zero-point energy: 143.8 kcal/mol
Entropy at 298.15 K (vibrations below 60 cm^-1 counted as 60): 674.9 J/(mol K)
Rotational constants (GHz): 0.323, 0.192, 0.174

**C#CN[C@](N)(C(C)=O)[C@@](SC)(c1cnc(C#N)s1)c1nnns1, C12H11N7OS3**

34
C#CN[C@](N)(C(C)=O)[C@@](SC)(c1cnc(C#N)s1)c1nnns1 C12H11N7OS3
C 2.9456 2.6087 -1.8034
C 2.1841 2.4351 -0.8825
N 1.3378 2.1535 0.1194
C 0.1520 1.3343 -0.1337
N -0.2666 1.2600 -1.5022
C -0.9933 1.9673 0.7053
C -2.4134 1.7789 0.2542
O -0.7075 2.6607 1.6539
C 0.4569 -0.1544 0.3696
S 0.8934 -0.0435 2.1491
C 1.1089 -1.7867 2.5581
C -0.7291 -1.0660 0.1694
C -1.7294 -1.3000 1.0817
N -2.7547 -2.0976 0.6760
C -2.5348 -2.4840 -0.5562
C -3.4170 -3.3434 -1.2795
N -4.1065 -4.0342 -1.9025
S -1.0899 -1.9093 -1.2855
C 1.6799 -0.6101 -0.3858
N 1.6388 -1.0666 -1.6120
N 2.8812 -1.3377 -2.0906
N 3.8378 -1.1011 -1.2729
S 3.2761 -0.5033 0.1788
H 3.6292 2.7790 -2.5967
H 1.2171 2.8327 0.8564
H 0.4288 0.7988 -2.0779
H -0.3966 2.1913 -1.8783
H -2.5696 0.8452 -0.2727
H -3.0682 1.8685 1.1163
H -2.6469 2.5890 -0.4400
H 1.5189 -1.7888 3.5659
H 0.1638 -2.3216 2.5506
H 1.8186 -2.2697 1.8900
H -1.7455 -0.8849 2.0779

Harmonic vibrations (cm^-1): 22, 39, 47, 63, 72, 78, 87, 99, 113, 117, 131, 138, 154, 170, 170, 199, 209, 256, 260, 277, 285, 295, 305, 312, 325, 359, 391, 399, 424, 442, 465, 483, 501, 504, 536, 553, 580, 590, 616, 632, 637, 668, 683, 699, 714, 731, 744, 772, 796, 850, 866, 893, 904, 924, 960, 966, 990, 1005, 1023, 1051, 1066, 1152, 1155, 1168, 1208, 1226, 1232, 1247, 1274, 1315, 1323, 1364, 1397, 1436, 1447, 1455, 1471, 1471, 1474, 1490, 1524, 1672, 1768, 2194, 2283, 3049, 3050, 3132, 3142, 3153, 3190, 3223, 3466, 3490, 3567, 3573
Zero-point energy: 143.6 kcal/mol
Entropy at 298.15 K (vibrations below 60 cm^-1 counted as 60): 677.5 J/(mol K)
Rotational constants (GHz): 0.322, 0.192, 0.167

**C#CN[C@H](S)c1cnncn1, C6H6N4S**

17
C#CN[C@H](S)c1cnncn1 C6H6N4S
C -3.4098 -1.8170 0.4093
C -2.3701 -1.3734 -0.0107
N -1.1744 -0.8965 -0.4172
C -0.4059 -0.1810 0.5664
S -1.1999 1.3423 1.2394
C 0.8901 0.2773 -0.0381
C 2.0317 0.4923 0.7407
N 3.1674 0.9179 0.2111
N 3.2044 1.1535 -1.1035
C 2.0984 0.9442 -1.8035
N 0.9196 0.5099 -1.3372
H -4.3239 -2.2333 0.7494
H -1.1697 -0.4417 -1.3202
H -0.2139 -0.8432 1.4078
H -2.2442 0.6840 1.7610
H 2.0339 0.3175 1.8078
H 2.1665 1.1474 -2.8624

Harmonic vibrations (cm^-1): 40, 75, 96, 117, 209, 237, 248, 301, 361, 386, 411, 490, 520, 556, 616, 650, 678, 713, 738, 812, 846, 925, 967, 986, 1004, 1060, 1071, 1144, 1163, 1216, 1266, 1287, 1336, 1360, 1472, 1487, 1576, 1605, 2201, 2687, 3100, 3196, 3212, 3471, 3552
Zero-point energy: 73.5 kcal/mol
Entropy at 298.15 K (vibrations below 60 cm^-1 counted as 60): 426.2 J/(mol K)
Rotational constants (GHz): 2.195, 0.574, 0.509